Distorted molecules, calculated positions (Å) and forces (eV/Å, ±0.009). Atoms in the order of the SMILES, hydrogens last

COc1ccc(C(F)(F)F)s1

Energy above the relaxed shape: 1.783 eV

C1: at (-0.518, -3.036, 0.735); force (6.117, 3.424, 1.107)
O2: at (-1.260, -1.933, 0.419); force (-0.084, 3.223, 0.327)
C3: at (-0.487, -0.699, 0.198); force (-6.543, -5.040, 0.813)
C4: at (0.782, -0.597, 0.174); force (3.367, 4.822, -1.390)
C5: at (0.988, 0.882, -0.231); force (1.116, -3.234, 1.469)
C6: at (-0.151, 1.569, -0.326); force (0.470, 1.145, -1.262)
C7: at (-0.164, 3.002, -0.762); force (-0.877, 0.353, 1.643)
F8: at (-0.905, 3.692, 0.203); force (1.439, -0.138, -0.968)
F9: at (-0.829, 3.236, -1.887); force (0.553, -0.109, -0.219)
F10: at (1.104, 3.495, -0.863); force (-1.749, -0.181, 0.171)
S11: at (-1.568, 0.614, -0.129); force (0.542, -0.158, 0.207)
H12: at (0.244, -3.024, 1.653); force (-1.909, 0.733, -1.206)
H13: at (0.179, -3.181, -0.050); force (0.856, -0.439, -1.106)
H14: at (-1.000, -3.871, 0.820); force (-3.756, -4.345, 0.531)
H15: at (1.581, -1.271, 0.311); force (0.352, -0.656, 0.182)
H16: at (1.998, 1.230, -0.279); force (0.103, 0.602, -0.298)

COCCOC(=N)CCO

Energy above the relaxed shape: 5.383 eV

C1: at (1.606, 1.515, -0.857); force (8.130, -0.312, 6.175)
O2: at (1.675, 0.394, -0.051); force (-1.010, -2.375, -0.349)
C3: at (1.404, 0.541, 1.367); force (-2.979, 3.038, -5.666)
C4: at (-0.003, 0.761, 1.657); force (-0.545, 6.868, 2.319)
O5: at (-0.876, -0.101, 1.255); force (-3.838, -5.079, -3.023)
C6: at (-1.481, -0.025, -0.047); force (1.362, -0.841, 2.114)
N7: at (-1.593, 1.107, -0.532); force (-1.053, 1.083, -2.729)
C8: at (-1.854, -1.356, -0.611); force (4.002, -2.166, 13.013)
C9: at (-0.654, -2.313, -0.678); force (0.617, 0.248, 1.412)
O10: at (0.244, -1.812, -1.647); force (3.489, 3.485, 3.124)
H11: at (2.545, 2.163, -0.445); force (-1.773, -0.721, -1.169)
H12: at (0.872, 2.079, -0.725); force (-6.774, 4.366, 0.982)
H13: at (1.823, 1.342, -1.778); force (1.018, -1.684, -5.655)
H14: at (1.890, 1.379, 1.598); force (2.288, 3.205, 1.769)
H15: at (1.767, -0.263, 1.703); force (2.800, -6.115, 3.148)
H16: at (-0.348, 1.862, 1.216); force (1.104, -2.299, 1.199)
H17: at (-0.133, 0.845, 2.801); force (0.392, 0.077, -1.481)
H18: at (-2.030, 0.963, -1.486); force (0.576, 0.608, 1.316)
H19: at (-2.532, -1.887, 0.313); force (1.313, 1.450, -2.554)
H20: at (-2.324, -1.345, -1.390); force (-5.153, 0.459, -8.613)
H21: at (-1.007, -3.164, -1.228); force (-0.328, -1.137, 0.716)
H22: at (-0.187, -2.576, 0.512); force (-1.265, 0.725, -3.731)
H23: at (0.869, -1.033, -1.081); force (-2.373, -2.884, -2.318)

CC#Cc1cccc(-c2ccc(Cl)cc2)c1

Energy above the relaxed shape: 0.503 eV

C1: at (1.549, -1.030, -5.239); force (1.329, 1.768, 0.034)
C2: at (1.016, -1.109, -3.902); force (-0.037, -0.225, -0.354)
C3: at (0.539, -1.230, -2.806); force (0.202, 0.110, -0.025)
C4: at (0.018, -1.339, -1.505); force (-0.812, -0.038, 1.738)
C5: at (-0.693, -2.506, -1.115); force (-0.005, 1.575, 1.785)
C6: at (-1.252, -2.583, 0.178); force (1.252, 1.761, -1.009)
C7: at (-1.120, -1.522, 1.083); force (-0.547, -1.013, -0.373)
C8: at (-0.461, -0.381, 0.713); force (1.497, 0.958, -1.336)
C9: at (-0.286, 0.732, 1.631); force (0.195, 2.528, 1.847)
C10: at (-1.359, 1.137, 2.519); force (1.033, -1.396, -1.408)
C11: at (-1.241, 2.141, 3.429); force (2.294, 1.433, -0.318)
C12: at (-0.016, 2.905, 3.461); force (-1.193, -0.918, -0.208)
Cl13: at (0.155, 4.227, 4.558); force (-0.124, -0.021, 0.100)
C14: at (1.031, 2.606, 2.616); force (-1.151, -1.750, -0.735)
C15: at (0.910, 1.517, 1.702); force (-2.289, -0.105, 1.263)
C16: at (0.143, -0.275, -0.571); force (-0.894, -1.697, -0.107)
H17: at (1.189, -1.763, -5.890); force (-0.732, -1.311, -0.780)
H18: at (2.651, -1.122, -5.235); force (-0.487, 0.111, 0.071)
H19: at (1.303, -0.058, -5.705); force (0.164, -0.350, 0.291)
H20: at (-0.822, -3.293, -1.788); force (-0.099, -1.035, -0.933)
H21: at (-1.774, -3.421, 0.493); force (-0.848, -1.571, 0.329)
H22: at (-1.550, -1.600, 2.071); force (0.020, -0.042, 0.035)
H23: at (-2.270, 0.571, 2.425); force (-0.304, 0.033, 0.178)
H24: at (-2.026, 2.435, 4.066); force (-0.813, 0.164, 0.610)
H25: at (1.933, 3.135, 2.697); force (1.027, 0.663, -0.035)
H26: at (1.717, 1.220, 1.106); force (1.145, -0.159, -0.738)
H27: at (0.658, 0.599, -0.899); force (0.178, 0.528, 0.082)

CC(=O)C/C=C\C=N\N(C)C

Energy above the relaxed shape: 1.557 eV

C1: at (-1.820, 3.012, -0.985); force (-5.175, -2.818, 3.969)
C2: at (-1.830, 1.487, -1.019); force (1.777, -0.986, -0.954)
O3: at (-1.245, 0.873, -1.934); force (-1.419, 1.079, 1.756)
C4: at (-2.439, 0.706, 0.191); force (-2.966, 2.664, -1.522)
C5: at (-1.678, 0.909, 1.421); force (-1.421, 1.826, 0.790)
C6: at (-0.522, 0.367, 1.643); force (2.785, -3.072, -0.910)
C7: at (0.175, -0.601, 0.690); force (-2.002, 2.326, 1.658)
N8: at (1.275, -1.112, 1.034); force (-0.242, 1.637, 2.958)
N9: at (1.890, -1.929, 0.270); force (2.521, -1.714, -2.262)
C10: at (1.525, -1.969, -1.110); force (-0.735, -1.124, -2.155)
C11: at (3.338, -1.923, 0.460); force (-1.333, -3.515, 4.577)
H12: at (-1.622, 3.326, 0.043); force (0.512, 0.182, -0.301)
H13: at (-2.930, 3.272, -1.090); force (1.364, -0.024, -0.193)
H14: at (-1.281, 3.385, -1.713); force (2.772, 2.004, -3.335)
H15: at (-3.549, 1.108, 0.327); force (2.151, -0.765, -0.236)
H16: at (-2.529, -0.294, -0.132); force (0.074, -1.227, -0.161)
H17: at (-2.016, 1.634, 2.180); force (-0.204, -0.489, -0.508)
H18: at (-0.067, 0.471, 2.599); force (0.604, 0.268, 0.455)
H19: at (-0.261, -0.777, -0.252); force (-0.626, -0.067, -0.993)
H20: at (1.504, -0.945, -1.641); force (0.340, -1.284, 0.794)
H21: at (0.468, -2.356, -1.179); force (1.022, 0.269, -0.161)
H22: at (2.202, -2.737, -1.654); force (-1.128, 1.538, 0.847)
H23: at (3.477, -1.943, 1.656); force (-0.043, 0.426, -2.803)
H24: at (3.733, -2.894, 0.125); force (-0.027, 0.512, -0.147)
H25: at (3.794, -1.134, 0.009); force (1.400, 2.353, -1.164)